Computed enthalpies of isomers (gas phase, 298.15 K)

C7H8F2O3 (±0.9 kJ/mol):

isomer: ΔH relative to the lowest isomer listed (kJ/mol)
C=C(CO/C=C/C(F)F)C(=O)O: 0
C=C(CO/C=C\C(F)F)C(=O)O: 8

C5H12BNO3 (±0.8 kJ/mol):

CN(C)/C=C/[C@@H](O)B(O)O: 0
CN(C)/C=C\[C@@H](O)B(O)O: 16

C10H14O3S (±3 kJ/mol):

C[C@@H](CCO)OC(=O)Cc1cccs1: 0
CSC[C@@H](C)OC(=O)Cc1ccco1: 48
CS(=O)(=O)CCCOc1ccccc1: 68
CC(=O)C/C=C/C=C/C=C/S(C)(=O)=O: 179

C9H8ClNO2 (±1 kJ/mol):

O=C(/C=C/c1ccncc1)OCCl: 0
O=C(/C=C\c1ccncc1)OCCl: 20